# Isomers (computed, isolated molecules, 298.15 K)

## C9H17N3O4S (±0.3 kcal/mol)

isomer: ΔH relative to the lowest isomer listed (kcal/mol)
CC(=O)N[C@@]1(/C=N/O)CCC[C@H](S(N)(=O)=O)C1: 0.0
CC(=O)N[C@@]1(/C=N\O)CCC[C@H](S(N)(=O)=O)C1: 1.2
CC(=O)N[C@@]1(/C=N/O)CCC[C@@H](S(N)(=O)=O)C1: 0.3
CC(=O)N[C@@]1(/C=N\O)CCC[C@@H](S(N)(=O)=O)C1: 1.9

## C10H10FNO4 (±0.7 kcal/mol)

O=C(O)[C@@H](CF)Cc1ccc([N+](=O)[O-])cc1: 0.0
CC(=O)O[C@@H](CF)c1ccc([N+](=O)[O-])cc1: 7.6
CC(=O)O[C@@H](F)Cc1ccc([N+](=O)[O-])cc1: 0.2

## C6H12N2O3 (±0.2 kcal/mol)

N[C@@H](CO)C(=O)NC[C@@H]1CO1: 0.0
N[C@@H](CO)C(=O)NC[C@H]1CO1: 1.2